Computed enthalpies of homolysis (gas phase, 298.15 K, from a machine-learned potential, ±0.5 kcal/mol):

C#Cc1cccnc1O:

bond  radicals formed       enthalpy of homolysis (kcal/mol)
O-H   C#Cc1cccnc1[O] + [H]  95.5
C-H   C#Cc1cc[c]nc1O + [H]  108.9
C-H   C#Cc1[c]ccnc1O + [H]  113.9
C-H   C#Cc1c[c]cnc1O + [H]  114.8
C-O   C#Cc1[c]nccc1 + [OH]  115.1
C-H   [C]#Cc1cccnc1O + [H]  129.9
C-C   [C]#C + Oc1[c]cccn1   140.5

C#Cc1ncccc1S:

bond  radicals formed       enthalpy of homolysis (kcal/mol)
S-H   C#Cc1ncccc1[S] + [H]  83.4
C-S   C#Cc1[c]cccn1 + [SH]  89.7
C-H   C#Cc1n[c]ccc1S + [H]  108.0
C-H   C#Cc1ncc[c]c1S + [H]  112.9
C-H   C#Cc1nc[c]cc1S + [H]  113.4
C-H   [C]#Cc1ncccc1S + [H]  130.9
C-C   [C]#C + Sc1[c]nccc1   134.0

C=Cc1cccnc1O:

bond  radicals formed        enthalpy of homolysis (kcal/mol)
O-H   C=Cc1cccnc1[O] + [H]   93.3
C-H   C=[C]c1cccnc1O + [H]   103.1
C-H   C=Cc1cc[c]nc1O + [H]   108.8
C-H   [CH]=Cc1cccnc1O + [H]  110.8
C-H   C=Cc1[c]ccnc1O + [H]   112.1
C-O   C=Cc1[c]nccc1 + [OH]   113.7
C-H   C=Cc1c[c]cnc1O + [H]   114.4
C-C   [CH]=C + Oc1[c]cccn1   117.6

C=Cc1ncccc1C:

bond  radicals formed         enthalpy of homolysis (kcal/mol)
C-H   [CH2]c1cccnc1C=C + [H]  90.1
C-C   C=Cc1[c]cccn1 + [CH3]   102.6
C-H   C=[C]c1ncccc1C + [H]    104.4
C-H   C=Cc1n[c]ccc1C + [H]    106.9
C-H   [CH]=Cc1ncccc1C + [H]   110.8
C-C   [CH]=C + Cc1[c]nccc1    111.1
C-H   C=Cc1ncc[c]c1C + [H]    111.9
C-H   C=Cc1nc[c]cc1C + [H]    113.3